# Conformers, computed (gas phase, atoms numbered as in the SMILES, hydrogens last, ±0.1 kcal/mol)

## O=C(CC1CCC1)[C@H]1C[C@@H]2CNCC[C@@H]2N1

| conformer | shape | energy above the lowest (kcal/mol) |
| --- | --- | --- |
| 1 | O1-C2-C3-C4 16°; C2-C3-C4-C5 68°; O1-C2-C8-C9 -112°; C9 on C10 equatorial; N16 on C15 axial; hydrogen bond N16-H···O1 2.22 Å | 0.00 |
| 2 | O1-C2-C3-C4 3°; C2-C3-C4-C5 -176°; O1-C2-C8-C9 -111°; C9 on C10 equatorial; N16 on C15 axial | 0.24 |
| 3 | O1-C2-C3-C4 -78°; C2-C3-C4-C5 -71°; O1-C2-C8-C9 -112°; C9 on C10 equatorial; N16 on C15 axial; hydrogen bond N16-H···O1 2.22 Å | 0.43 |
| 4 | O1-C2-C3-C4 -61°; C2-C3-C4-C5 -176°; O1-C2-C8-C9 -116°; C9 on C10 equatorial; N16 on C15 axial | 0.53 |
| 5 | O1-C2-C3-C4 -87°; C2-C3-C4-C5 169°; O1-C2-C8-C9 -110°; C9 on C10 equatorial; N16 on C15 axial; hydrogen bond N16-H···O1 2.23 Å | 0.60 |

## CN(C)c1ncnnc1/N=N/c1n[nH]c(Br)n1

| conformer | shape | energy above the lowest (kcal/mol) |
| --- | --- | --- |
| 1 | C1-N2-C4-N5 162°; N8-C9-N10-N11 -38°; N10-N11-C12-N13 -177° | 0.00 |
| 2 | C1-N2-C4-N5 0°; N8-C9-N10-N11 -44°; N10-N11-C12-N13 -179° | 0.44 |
| 3 | C1-N2-C4-N5 -1°; N8-C9-N10-N11 41°; N10-N11-C12-N13 175° | 0.51 |
| 4 | C1-N2-C4-N5 -163°; N8-C9-N10-N11 -42°; N10-N11-C12-N13 -176° | 0.55 |
| 5 | C1-N2-C4-N5 162°; N8-C9-N10-N11 -39°; N10-N11-C12-N13 -12° | 1.81 |

## NS(=O)(=O)c1ccccc1/C=N/[C@H]1CCCCSC1

| conformer | shape | energy above the lowest (kcal/mol) |
| --- | --- | --- |
| 1 | H20-N1-S2-O3 -150°; N1-S2-C5-C6 -119°; C9-C10-C11-N12 11°; C11-N12-C13-C14 107° | 0.00 |
| 2 | H20-N1-S2-O3 -95°; N1-S2-C5-C6 -111°; C9-C10-C11-N12 151°; C11-N12-C13-C14 136°; hydrogen bond N1-H···N12 2.09 Å | 0.39 |
| 3 | H20-N1-S2-O3 -41°; N1-S2-C5-C6 111°; C9-C10-C11-N12 -148°; C11-N12-C13-C14 -51°; hydrogen bond N1-H···N12 2.05 Å | 0.61 |
| 4 | H20-N1-S2-O3 -131°; N1-S2-C5-C6 2°; C9-C10-C11-N12 -8°; C11-N12-C13-C14 104° | 0.70 |
| 5 | H20-N1-S2-O3 -18°; N1-S2-C5-C6 -115°; C9-C10-C11-N12 -14°; C11-N12-C13-C14 105° | 0.96 |

## NS(=O)(=O)c1ccccc1/C=N\[C@H]1CCCCSC1

| conformer | shape | energy above the lowest (kcal/mol) |
| --- | --- | --- |
| 1 | H20-N1-S2-O3 1°; N1-S2-C5-C6 116°; C9-C10-C11-N12 -66°; C11-N12-C13-C14 118° | 0.00 |
| 2 | H20-N1-S2-O3 -127°; N1-S2-C5-C6 130°; C9-C10-C11-N12 88°; C11-N12-C13-C14 136° | 0.31 |
| 3 | H20-N1-S2-O3 126°; N1-S2-C5-C6 11°; C9-C10-C11-N12 84°; C11-N12-C13-C14 133° | 1.83 |
| 4 | H20-N1-S2-O3 132°; N1-S2-C5-C6 -115°; C9-C10-C11-N12 72°; C11-N12-C13-C14 129° | 2.34 |

## CSC[P@](c1c(S)nn(C(F)(F)F)c1CO)[C@H](C(=O)NN)N(C)C

| conformer | shape | energy above the lowest (kcal/mol) |
| --- | --- | --- |
| 1 | C1-S2-C3-P4 -74°; S2-C3-P4-C5 -65°; C3-P4-C5-C6 -28°; C5-C6-S7-H30 -174°; N8-N9-C10-F11 -23°; hydrogen bond O16-H···N22 1.94 Å | 0.00 |
| 2 | C1-S2-C3-P4 149°; S2-C3-P4-C5 80°; C3-P4-C5-C6 -42°; C5-C6-S7-H30 36°; N8-N9-C10-F11 -129°; hydrogen bond O16-H···N22 1.98 Å | 2.79 |
| 3 | C1-S2-C3-P4 62°; S2-C3-P4-C5 174°; C3-P4-C5-C6 -53°; C5-C6-S7-H30 -44°; N8-N9-C10-F11 -144° | 3.34 |
| 4 | C1-S2-C3-P4 -62°; S2-C3-P4-C5 -60°; C3-P4-C5-C6 -30°; C5-C6-S7-H30 63°; N8-N9-C10-F11 -91°; hydrogen bond O16-H···N22 1.93 Å | 4.28 |
| 5 | C1-S2-C3-P4 -63°; S2-C3-P4-C5 -64°; C3-P4-C5-C6 -57°; C5-C6-S7-H30 -176°; N8-N9-C10-F11 25° | 4.77 |

## O=C(O)[C@H]1CCC[C@@H](C2CC2)C1

| conformer | shape | energy above the lowest (kcal/mol) |
| --- | --- | --- |
| 1 | O1-C2-O3-H13 -1°; O1-C2-C4-C5 -17°; C7-C8-C9-C10 -83°; C2 on C4 equatorial; C9 on C8 equatorial | 0.00 |
| 2 | O1-C2-O3-H13 1°; O1-C2-C4-C5 -107°; C7-C8-C9-C10 -83°; C2 on C4 equatorial; C9 on C8 equatorial | 0.07 |
| 3 | O1-C2-O3-H13 -1°; O1-C2-C4-C5 -18°; C7-C8-C9-C10 -28°; C2 on C4 equatorial; C9 on C8 equatorial | 1.66 |
| 4 | O1-C2-O3-H13 -1°; O1-C2-C4-C5 -18°; C7-C8-C9-C10 154°; C2 on C4 equatorial; C9 on C8 equatorial | 1.76 |
| 5 | O1-C2-O3-H13 1°; O1-C2-C4-C5 -106°; C7-C8-C9-C10 -27°; C2 on C4 equatorial; C9 on C8 equatorial | 1.79 |